# Conformers (computed, gas phase, atoms numbered as in the SMILES, hydrogens last, from a machine-learned potential, ±0.4 kJ/mol)

## S[C@H]1CC[C@H](/N=C/C2CCCCC2)C1

conformer: shape | relative energy (kJ/mol)
- 1: H15-S1-C2-C3 -59°; C4-C5-N6-C7 121°; N6-C7-C8-C9 119°; C7 on C8 equatorial | 0.0
- 2: H15-S1-C2-C3 177°; C4-C5-N6-C7 122°; N6-C7-C8-C9 -119°; C7 on C8 equatorial | 0.4
- 3: H15-S1-C2-C3 -59°; C4-C5-N6-C7 124°; N6-C7-C8-C9 -114°; C7 on C8 equatorial | 0.4
- 4: H15-S1-C2-C3 179°; C4-C5-N6-C7 121°; N6-C7-C8-C9 124°; C7 on C8 equatorial | 0.4
- 5: H15-S1-C2-C3 180°; C4-C5-N6-C7 123°; N6-C7-C8-C9 -6°; C7 on C8 equatorial | 0.8

## S[C@H]1CC[C@H](/N=C\C2CCCCC2)C1

- 1: H15-S1-C2-C3 -50°; C4-C5-N6-C7 136°; N6-C7-C8-C9 -82°; C7 on C8 axial | 0.0
- 2: H15-S1-C2-C3 176°; C4-C5-N6-C7 163°; N6-C7-C8-C9 -117°; C7 on C8 axial | 2.1
- 3: H15-S1-C2-C3 -60°; C4-C5-N6-C7 86°; N6-C7-C8-C9 -127° | 15.7
- 4: H15-S1-C2-C3 180°; C4-C5-N6-C7 151°; N6-C7-C8-C9 143° | 16.1
- 5: H15-S1-C2-C3 176°; C4-C5-N6-C7 130°; N6-C7-C8-C9 -156° | 16.2

## S[C@H]1CC[C@@H](/N=C/C2CCCCC2)C1

- 1: H15-S1-C2-C3 -77°; C4-C5-N6-C7 -118°; N6-C7-C8-C9 -5°; C7 on C8 axial | 0.0
- 2: H15-S1-C2-C3 -61°; C4-C5-N6-C7 -128°; N6-C7-C8-C9 117°; C7 on C8 equatorial | 0.7
- 3: H15-S1-C2-C3 64°; C4-C5-N6-C7 -127°; N6-C7-C8-C9 118°; C7 on C8 equatorial | 1.7
- 4: H15-S1-C2-C3 178°; C4-C5-N6-C7 -128°; N6-C7-C8-C9 -122°; C7 on C8 equatorial | 2.3